Binding of pairs of molecules, computed (gas phase, best geometry found, against the relaxed molecules far apart, from a machine-learned potential, ±0.1 kcal/mol):

| pair | binding energy (kcal/mol) |
| --- | --- |
| COC[P@@H]C with CSC | 2.2 |
| C/N=C(/C)CF with S | 4.5 |
| C[P@@H]OC(C)=O with CSC | 4.8 |
| CC(=O)/C=C/S with CN | 5.3 |